Vibrations, computed (isolated molecules, harmonic):

C=C(C)/C=C/C(=O)OCc1ccc(Cl)cc1, C13H13ClO2:

Frequencies (harmonic, cm-1): 16, 25, 38, 66, 98, 106, 147, 183, 205, 210, 245, 262, 294, 317, 368, 407, 416, 439, 474, 484, 520, 569, 643, 668, 688, 725, 743, 768, 821, 844, 853, 867, 885, 928, 932, 968, 989, 996, 1009, 1013, 1035, 1041, 1052, 1070, 1119, 1126, 1193, 1199, 1245, 1284, 1299, 1317, 1334, 1348, 1357, 1408, 1418, 1442, 1451, 1491, 1497, 1506, 1532, 1623, 1648, 1659, 1689, 1770, 3038, 3090, 3101, 3136, 3148, 3150, 3168, 3181, 3202, 3211, 3213, 3216, 3241
Zero-point energy: 143.6 kcal/mol
Entropy at 298.15 K (vibrations below 60 cm^-1 counted as 60): 529.2 J/(mol K)
Rotational constants (GHz): 0.944, 0.165, 0.156

CS/C(=N/O)c1cc2cnc(C(F)(F)F)nc2cc1C, C12H10F3N3OS:

Frequencies (harmonic, cm-1): 23, 32, 39, 71, 90, 119, 121, 152, 154, 179, 184, 188, 222, 255, 271, 283, 315, 323, 377, 400, 423, 436, 446, 478, 482, 488, 517, 551, 587, 627, 652, 680, 701, 737, 747, 754, 790, 829, 832, 896, 907, 948, 956, 981, 981, 989, 1002, 1037, 1068, 1123, 1174, 1198, 1208, 1241, 1254, 1271, 1292, 1350, 1355, 1372, 1393, 1409, 1416, 1442, 1465, 1482, 1489, 1491, 1502, 1525, 1610, 1629, 1650, 1678, 3043, 3061, 3114, 3142, 3159, 3162, 3162, 3180, 3198, 3838
Zero-point energy: 132.1 kcal/mol
Entropy at 298.15 K (vibrations below 60 cm^-1 counted as 60): 581.4 J/(mol K)
Rotational constants (GHz): 0.848, 0.130, 0.123

CS/C(=N\O)c1cc2cnc(C(F)(F)F)nc2cc1C, C12H10F3N3OS:

Frequencies (harmonic, cm-1): 22, 28, 36, 53, 95, 101, 108, 140, 150, 168, 181, 197, 255, 266, 273, 282, 316, 324, 363, 405, 429, 434, 445, 455, 483, 510, 552, 584, 614, 633, 646, 671, 690, 725, 735, 752, 786, 817, 830, 898, 907, 924, 957, 977, 982, 1000, 1006, 1032, 1067, 1123, 1173, 1199, 1208, 1241, 1253, 1270, 1289, 1351, 1356, 1376, 1407, 1409, 1416, 1441, 1470, 1486, 1487, 1491, 1501, 1526, 1610, 1630, 1639, 1675, 3042, 3064, 3110, 3138, 3154, 3160, 3185, 3188, 3197, 3832
Zero-point energy: 132.1 kcal/mol
Entropy at 298.15 K (vibrations below 60 cm^-1 counted as 60): 584.0 J/(mol K)
Rotational constants (GHz): 0.956, 0.122, 0.116

CN(C)C[C@H](C#N)C=O, C6H10N2O:

Frequencies (harmonic, cm-1): 30, 64, 103, 138, 160, 222, 245, 256, 333, 392, 417, 432, 504, 538, 643, 808, 881, 935, 987, 1050, 1069, 1081, 1102, 1125, 1188, 1217, 1239, 1310, 1316, 1342, 1406, 1418, 1448, 1473, 1498, 1499, 1508, 1514, 1520, 1784, 2293, 2954, 2957, 2991, 2994, 3070, 3084, 3095, 3105, 3131, 3150
Zero-point energy: 98.7 kcal/mol
Entropy at 298.15 K (vibrations below 60 cm^-1 counted as 60): 416.0 J/(mol K)
Rotational constants (GHz): 1.842, 1.482, 0.930